# Geometry (calculated, isolated molecules, Å, at the energy minimum)

## N#CN1C[C@H](N)[C@H](CO)C[C@H]1/C=N\O, C8H14N4O2

28
N#CN1C[C@H](N)[C@H](CO)C[C@H]1/C=N\O
N 2.2152 -2.6876 2.4909
C 1.6444 -2.0167 1.7328
N 1.0213 -1.2368 0.8378
C -0.0940 -1.8668 0.1122
C -0.3943 -1.0785 -1.1492
N 0.6871 -1.2805 -2.1017
C -0.6956 0.3825 -0.7640
C -0.9911 1.2428 -1.9745
O -2.0081 0.6072 -2.7355
C 0.4566 0.9889 0.0304
C 0.8090 0.1556 1.2615
C -0.2328 0.2527 2.3470
N -0.3959 1.2442 3.1320
O 0.5111 2.2737 2.8337
H 0.2114 -2.8772 -0.1461
H -0.9872 -1.9198 0.7435
H -1.2952 -1.5013 -1.5921
H 0.4780 -0.8350 -2.9840
H 1.5600 -0.9059 -1.7546
H -1.5946 0.3725 -0.1380
H -0.0808 1.3639 -2.5716
H -1.3102 2.2356 -1.6452
H -2.2524 1.1818 -3.4620
H 1.3465 1.0520 -0.6000
H 0.2150 2.0002 0.3553
H 1.7505 0.5161 1.6744
H -0.9028 -0.5754 2.5402
H 0.3290 2.9117 3.5270

Rotational constants (GHz): 0.880, 0.540, 0.373

## N#CN1C[C@H](N)[C@@H](CO)C[C@H]1/C=N/O, C8H14N4O2

28
N#CN1C[C@H](N)[C@@H](CO)C[C@H]1/C=N/O
N 2.3597 2.9046 -1.6882
C 1.6220 2.1025 -1.2852
N 0.7447 1.1718 -0.8711
C -0.5471 1.7185 -0.4411
C -1.5999 0.6205 -0.3445
N -2.8902 1.1318 0.1003
C -1.1116 -0.4813 0.5896
C -2.1006 -1.6285 0.6598
O -1.5885 -2.5822 1.5827
C 0.2597 -0.9801 0.1439
C 1.2854 0.1397 0.0361
C 2.5767 -0.3752 -0.5054
N 3.6092 -0.3191 0.2353
O 4.7091 -0.8901 -0.4032
H -0.8497 2.4715 -1.1669
H -0.4492 2.2073 0.5381
H -1.7381 0.1929 -1.3416
H -3.2419 1.8287 -0.5431
H -2.7980 1.5819 1.0034
H -1.0191 -0.0575 1.5977
H -3.0752 -1.2575 0.9743
H -2.2066 -2.0731 -0.3366
H -2.2480 -3.2651 1.7080
H 0.6253 -1.7275 0.8454
H 0.1656 -1.4612 -0.8347
H 1.4761 0.5718 1.0252
H 2.6119 -0.8040 -1.5042
H 5.4184 -0.7411 0.2260

Rotational constants (GHz): 0.932, 0.448, 0.313

## NCCC(=O)O/N=C\c1ccc(Cl)cc1, C10H11ClN2O2

26
NCCC(=O)O/N=C\c1ccc(Cl)cc1
N -0.8534 -0.6792 -4.6935
C -1.0517 -1.8169 -3.8002
C -1.2116 -1.3406 -2.3677
C 0.0664 -0.7427 -1.8520
O 1.0929 -0.6583 -2.4655
O 0.0863 -0.2523 -0.5697
N -1.1370 -0.3872 0.1098
C -1.0638 0.0554 1.3107
C 0.0130 0.6529 2.1049
C -0.3211 0.9670 3.4290
C 0.6007 1.5323 4.2955
C 1.8829 1.7911 3.8300
Cl 3.0467 2.4962 4.8940
C 2.2435 1.4931 2.5224
C 1.3148 0.9261 1.6609
H 0.0851 -0.3221 -4.5691
H -0.9305 -0.9748 -5.6565
H -1.9725 -2.3208 -4.0916
H -0.2429 -2.5529 -3.8452
H -1.4989 -2.1557 -1.7030
H -1.9998 -0.5922 -2.2983
H -2.0132 -0.0552 1.8233
H -1.3224 0.7637 3.7850
H 0.3360 1.7693 5.3149
H 3.2461 1.7043 2.1820
H 1.6045 0.6992 0.6500

Rotational constants (GHz): 1.788, 0.174, 0.161

## COc1nnc(S(N)(=O)=O)[nH]1, C3H6N4O3S

17
COc1nnc(S(N)(=O)=O)[nH]1
C -0.6617 -3.3894 -0.6109
O 0.1566 -2.5345 0.2025
C -0.0387 -1.2456 -0.0167
N -0.8621 -0.6845 -0.8596
N -0.6922 0.6881 -0.7139
C 0.2157 0.8662 0.2004
S 0.7952 2.4324 0.7570
N -0.0565 3.4945 -0.1085
O 0.4050 2.5528 2.1191
O 2.1581 2.5298 0.3638
N 0.6715 -0.3246 0.6848
H -1.7126 -3.1905 -0.4181
H -0.3972 -4.3986 -0.3213
H -0.4477 -3.2168 -1.6623
H 0.1449 3.4476 -1.0976
H -1.0464 3.4625 0.0915
H 1.3682 -0.4894 1.3898

Rotational constants (GHz): 2.938, 0.527, 0.492

## CC(C)(C)[C@H]1CCC1=O, C8H14O

23
CC(C)(C)[C@H]1CCC1=O
C -0.4329 -0.7935 -1.9197
C 0.2625 -0.5920 -0.5743
C 0.6529 -1.9448 0.0151
C 1.5165 0.2571 -0.7806
C -0.7163 0.0969 0.3778
C -0.2918 0.4977 1.8207
C -0.9026 1.9111 1.6286
C -1.0585 1.5742 0.1482
O -1.2663 2.2369 -0.8300
H 0.2403 -1.2836 -2.6245
H -0.7420 0.1622 -2.3412
H -1.3186 -1.4211 -1.8069
H 1.1418 -1.8276 0.9833
H 1.3441 -2.4630 -0.6511
H -0.2247 -2.5787 0.1513
H 2.0528 0.4209 0.1548
H 1.2687 1.2267 -1.2127
H 2.1984 -0.2498 -1.4642
H -1.6500 -0.4745 0.4064
H 0.7880 0.5316 1.9429
H -0.7208 -0.1008 2.6185
H -1.8695 2.0433 2.1128
H -0.2720 2.7707 1.8448

Rotational constants (GHz): 2.402, 1.362, 1.096

## CS(=O)(=O)c1cccc(C(F)(F)F)n1, C7H6F3NO2S

20
CS(=O)(=O)c1cccc(C(F)(F)F)n1
C 1.4412 -1.2620 -2.2011
S 1.7900 -1.4832 -0.4900
O 3.1300 -1.0522 -0.2192
O 1.3625 -2.7918 -0.1023
C 0.7081 -0.2986 0.2985
C 1.1807 0.4337 1.3809
C 0.2888 1.2913 2.0072
C -1.0094 1.3922 1.5184
C -1.3538 0.6212 0.4179
C -2.7338 0.6855 -0.1949
F -2.6741 1.0766 -1.4682
F -3.5128 1.5529 0.4582
F -3.3344 -0.5012 -0.1641
N -0.5217 -0.2222 -0.1889
H 2.0538 -2.0003 -2.7139
H 1.7257 -0.2558 -2.4944
H 0.3851 -1.4458 -2.3683
H 2.2072 0.3262 1.6971
H 0.5993 1.8806 2.8574
H -1.7324 2.0528 1.9699

Rotational constants (GHz): 1.197, 0.379, 0.324